Computed heats of reaction (isolated molecules, 298.15 K, ±0.02 eV):

reaction	type	heat of reaction (eV)	Gibbs energy of reaction (eV)
CN=CCC(=O)NC + O -> CNC(=O)CC=O + CN	reverse of the imine formation with methylamine	0.255	0.197
CNC(=O)CC(O)O -> CNC(=O)CC=O + O	reverse of the hydration of the carbonyl group	0.447	-0.070